## Geometry, computed (isolated molecules, Å, at the energy minimum)

23
C6H12N2O2S
H 1.785 -1.954 -0.323
H -0.460 0.232 -1.883
O -0.213 2.486 0.754
N -1.972 0.796 0.508
C 0.169 0.814 -1.212
C 1.248 -1.313 -1.020
S -0.966 1.814 -0.256
H -1.368 -3.649 0.869
H -2.708 0.433 -0.077
H 1.866 -1.187 -1.921
H 0.754 1.525 -1.812
H 0.320 -1.810 -1.291
H 2.869 0.794 -0.756
C -1.447 -1.433 1.339
H -0.612 0.384 2.007
H 2.685 -0.051 0.795
C 2.183 0.599 0.082
C -1.563 -0.008 1.654
N 0.957 -0.046 -0.367
O -1.767 2.524 -1.201
H 1.945 1.539 0.571
H -2.293 0.122 2.454
C -1.413 -2.611 1.087
SMILES: C#CCNS(=O)(=O)CN(C)C